A relaxed molecule, calculated positions (Å). Atoms in the order of the SMILES, hydrogens last

18
C5H10FNO
C 0.597 -1.780 -0.969
C 0.415 -0.716 0.107
C -0.636 -1.159 1.118
C 0.072 0.617 -0.560
C 0.022 1.804 0.376
F -1.109 1.812 1.136
N 0.120 3.037 -0.460
O -0.854 3.740 -0.404
H -0.334 -1.931 -1.518
H 1.368 -1.498 -1.685
H 0.879 -2.735 -0.525
H 1.369 -0.590 0.627
H -0.373 -2.133 1.530
H -0.739 -0.456 1.941
H -1.611 -1.250 0.635
H -0.897 0.553 -1.063
H 0.820 0.842 -1.323
H 0.892 1.846 1.037

SMILES: CC(C)C[C@H](F)N=O